**Conformers (calculated, isolated molecules, atoms numbered as in the SMILES, hydrogens last, ±0.4 kJ/mol)**

**CN(C)CO/C=C\c1ccc(F)cc1**

conformer,shape,relative energy (kJ/mol)
1,C1-N2-C4-O5 -66°; N2-C4-O5-C6 95°; C4-O5-C6-C7 -168°; C6-C7-C8-C9 -2°,0.0
2,C1-N2-C4-O5 -65°; N2-C4-O5-C6 -174°; C4-O5-C6-C7 -175°; C6-C7-C8-C9 -2°,1.7
3,C1-N2-C4-O5 64°; N2-C4-O5-C6 -170°; C4-O5-C6-C7 -172°; C6-C7-C8-C9 -1°,1.8
4,C1-N2-C4-O5 -170°; N2-C4-O5-C6 66°; C4-O5-C6-C7 -179°; C6-C7-C8-C9 0°,5.1
5,C1-N2-C4-O5 -172°; N2-C4-O5-C6 65°; C4-O5-C6-C7 -169°; C6-C7-C8-C9 175°,5.1

**CN(C)CO/C=C/c1ccc([N+](=O)[O-])cc1**

conformer,shape,relative energy (kJ/mol)
1,C1-N2-C4-O5 -62°; N2-C4-O5-C6 -91°; C4-O5-C6-C7 168°; C6-C7-C8-C9 163°; C10-C11-N12-O13 -1°,0.0
2,C1-N2-C4-O5 -63°; N2-C4-O5-C6 -92°; C4-O5-C6-C7 169°; C6-C7-C8-C9 4°; C10-C11-N12-O13 180°,0.1
3,C1-N2-C4-O5 64°; N2-C4-O5-C6 -170°; C4-O5-C6-C7 -167°; C6-C7-C8-C9 19°; C10-C11-N12-O13 -1°,2.2
4,C1-N2-C4-O5 -170°; N2-C4-O5-C6 64°; C4-O5-C6-C7 180°; C6-C7-C8-C9 -13°; C10-C11-N12-O13 -180°,2.8
5,C1-N2-C4-O5 -66°; N2-C4-O5-C6 -75°; C4-O5-C6-C7 10°; C6-C7-C8-C9 -156°; C10-C11-N12-O13 1°,4.0